# Calculated deprotonation enthalpies (gas phase, 298.15 K, ±3 kJ/mol)

## CS(=O)(=O)C1CCC(C(N)=O)C(CO)C1

{"ion_formed": "CS(=O)(=O)C1CCC(C([NH-])=O)C(CO)C1", "atom": "N", "deprotonation_enthalpy_kj_per_mol": 1444.8}
{"ion_formed": "CS(=O)(=O)C1CC[C-](C(N)=O)C(CO)C1", "atom": "C", "deprotonation_enthalpy_kj_per_mol": 1486.1}
{"ion_formed": "CS(=O)(=O)[C-]1CCC(C(N)=O)C(CO)C1", "atom": "C", "deprotonation_enthalpy_kj_per_mol": 1519.6}

## O=C1CCCCC1[N+](=O)[O-]

{"ion_formed": "O=C1CCCC[C-]1[N+](=O)[O-]", "atom": "C", "deprotonation_enthalpy_kj_per_mol": 1418.9}
{"ion_formed": "O=C1[CH-]CCCC1[N+](=O)[O-]", "atom": "C", "deprotonation_enthalpy_kj_per_mol": 1476.9}

## NC(CC1CCC1)c1ccc(F)cc1

{"ion_formed": "[NH-]C(CC1CCC1)c1ccc(F)cc1", "atom": "N", "deprotonation_enthalpy_kj_per_mol": 1607.5}

## CN(C)C12CCCCCC1(N(C)c1ncsc1N)NCCC2

{"ion_formed": "CN(C)C12CCCCCC1(N(C)c1ncsc1[NH-])NCCC2", "atom": "N", "deprotonation_enthalpy_kj_per_mol": 1474.7}
{"ion_formed": "CN(C)C12CCCCCC1(N(C)c1ncsc1N)[N-]CCC2", "atom": "N", "deprotonation_enthalpy_kj_per_mol": 1585.2}

## O=C(NCc1ccccc1)c1cccc(S)c1

{"ion_formed": "O=C(NCc1ccccc1)c1cccc([S-])c1", "atom": "S", "deprotonation_enthalpy_kj_per_mol": 1392.4}
{"ion_formed": "O=C([N-]Cc1ccccc1)c1cccc(S)c1", "atom": "N", "deprotonation_enthalpy_kj_per_mol": 1447.4}